# Conformers, calculated (isolated molecules, atoms numbered as in the SMILES, hydrogens last, machine-learned potential, ±0.004 eV)

## CC(C)/C=C\C=C\c1ccc(C(F)(F)F)cc1

conformer,shape,energy above the lowest (eV)
1,C1-C2-C4-C5 -113°; C4-C5-C6-C7 180°; C6-C7-C8-C9 -7°; C10-C11-C12-F13 -79°,0.000
2,C1-C2-C4-C5 122°; C4-C5-C6-C7 179°; C6-C7-C8-C9 -9°; C10-C11-C12-F13 139°,0.002
3,C1-C2-C4-C5 -117°; C4-C5-C6-C7 -180°; C6-C7-C8-C9 -7°; C10-C11-C12-F13 -136°,0.002
4,C1-C2-C4-C5 63°; C4-C5-C6-C7 -179°; C6-C7-C8-C9 180°; C10-C11-C12-F13 -144°,0.126
5,C1-C2-C4-C5 -133°; C4-C5-C6-C7 -37°; C6-C7-C8-C9 -178°; C10-C11-C12-F13 -82°,0.143

## C#C/C=C/C=C/C=C/c1ccncc1

conformer,shape,energy above the lowest (eV)
1,C3-C4-C5-C6 179°; C5-C6-C7-C8 180°; C7-C8-C9-C10 -180°,0.000
2,C3-C4-C5-C6 -20°; C5-C6-C7-C8 179°; C7-C8-C9-C10 177°,0.143
3,C3-C4-C5-C6 179°; C5-C6-C7-C8 -24°; C7-C8-C9-C10 -9°,0.144

## C#C/C=C/C=C\C=C/c1ccncc1

conformer,shape,energy above the lowest (eV)
1,C3-C4-C5-C6 180°; C5-C6-C7-C8 176°; C7-C8-C9-C10 -40°,0.000
2,C3-C4-C5-C6 -175°; C5-C6-C7-C8 51°; C7-C8-C9-C10 35°,0.123
3,C3-C4-C5-C6 -174°; C5-C6-C7-C8 49°; C7-C8-C9-C10 -143°,0.123

## OC[C@H]1CSCc2[nH]nnc21

conformer,shape,energy above the lowest (eV)
1,H12-O1-C2-C3 57°; O1-C2-C3-C4 172°; hydrogen bond O1-H···N10 2.08 Å,0.000
2,H12-O1-C2-C3 -75°; O1-C2-C3-C4 -66°,0.040
3,H12-O1-C2-C3 76°; O1-C2-C3-C4 62°,0.086
4,H12-O1-C2-C3 173°; O1-C2-C3-C4 60°,0.098
5,H12-O1-C2-C3 -99°; O1-C2-C3-C4 59°,0.121

## Clc1ccc(CB[C@H]2CO2)cc1

conformer,shape,energy above the lowest (eV)
1,C4-C5-C6-B7 -91°; C5-C6-B7-C8 -93°; C6-B7-C8-C9 -63°,0.000
2,C4-C5-C6-B7 -95°; C5-C6-B7-C8 -95°; C6-B7-C8-C9 -61°,0.000
3,C4-C5-C6-B7 -108°; C5-C6-B7-C8 107°; C6-B7-C8-C9 -54°,0.068
4,C4-C5-C6-B7 -102°; C5-C6-B7-C8 127°; C6-B7-C8-C9 -54°,0.072
5,C4-C5-C6-B7 89°; C5-C6-B7-C8 -2°; C6-B7-C8-C9 126°,0.083

## CC(C)[C@H]1CN1C(=O)O

conformer,shape,energy above the lowest (eV)
1,C1-C2-C4-C5 -148°; C5-N6-C7-O8 43°; N6-C7-O9-H20 -176°,0.000
2,C1-C2-C4-C5 90°; C5-N6-C7-O8 20°; N6-C7-O9-H20 -4°,0.112
3,C1-C2-C4-C5 -13°; C5-N6-C7-O8 133°; N6-C7-O9-H20 -173°,0.120
4,C1-C2-C4-C5 -18°; C5-N6-C7-O8 21°; N6-C7-O9-H20 -4°,0.137
5,C1-C2-C4-C5 -27°; C5-N6-C7-O8 17°; N6-C7-O9-H20 -5°,0.150